Reaction thermochemistry (computed, gas phase, 298.15 K, machine-learned potential, ±1 kcal/mol):

| reaction | reaction enthalpy (kcal/mol) | Gibbs energy of reaction (kcal/mol) |
| --- | --- | --- |
| O=S(=O)(NCS)c1cccc(C2CC2)c1 + chlorine (ClCl) = O=S(=O)(NCS)c1cccc(C2CC2Cl)c1 + hydrogen chloride (Cl) | -28.0 | -27.2 |
| O=S(=O)(NCS)c1cccc(Cl)c1 + chlorine (ClCl) = O=S(=O)(NC(S)Cl)c1cccc(Cl)c1 + hydrogen chloride (Cl) | -28.6 | -27.5 |
| O=S(=O)(NCc1ccccc1)c1cccc(Cl)c1 + chlorine (ClCl) = O=S(=O)(NCc1ccccc1)c1ccc(Cl)c(Cl)c1 + hydrogen chloride (Cl) | -27.4 | -26.6 |
| O=S(=O)(NCc1ccccc1)c1cccc(F)c1 + nitric acid (O[N+](=O)[O-]) = O=[N+]([O-])c1cc(F)cc(S(=O)(=O)NCc2ccccc2)c1 + water (O) | -29.1 | -27.1 |
| O=S(=O)(NCc1ccccc1)c1cccc(O)c1 + chlorine (ClCl) = O=S(=O)(NCc1cccc(Cl)c1)c1cccc(O)c1 + hydrogen chloride (Cl) | -29.2 | -28.4 |
| O=S(=O)(NCc1ccccc1)c1ccccc1 + nitric acid (O[N+](=O)[O-]) = O=[N+]([O-])c1cccc(S(=O)(=O)NCc2ccccc2)c1 + water (O) | -30.4 | -28.4 |